Computed geometry (isolated molecules, Å, at the energy minimum)

22
C6H10O4S2
C 1.71 -2.69 0.07
H 0.85 2.39 -1.84
S 1.41 -1.58 1.45
C -1.33 -0.15 -0.41
H 1.13 3.03 -0.19
C -1.07 -1.51 0.11
O -1.36 -2.49 -0.56
H -0.17 0.96 1.00
H 1.30 -2.26 -0.84
H 2.79 -2.77 -0.01
H 1.26 -3.66 0.28
O -1.93 2.35 -1.76
H -1.92 -0.09 -1.32
C -0.42 -1.68 1.46
S -1.13 2.53 -0.58
O 1.79 -0.22 1.00
C 0.48 3.05 -1.06
H 0.37 4.06 -1.44
C -0.81 0.95 0.13
H -0.73 -0.93 2.19
H -0.65 -2.68 1.84
O -1.58 3.38 0.48
SMILES: C[S@@](=O)CC(=O)/C=C/S(C)(=O)=O

22
C9H11NO
C 1.63 0.13 -1.01
C -0.26 -0.40 0.57
H 2.16 -0.22 -1.89
C 0.47 -0.83 -0.68
C -1.48 0.07 0.29
H -0.99 -1.87 -1.88
H -2.77 -0.43 -1.37
H 0.92 -1.82 -0.56
H -1.80 1.02 -1.60
H 0.55 -1.48 2.30
C 0.29 0.62 2.86
C -0.65 -0.85 -1.74
N 0.72 2.53 -1.52
H -2.15 0.48 1.03
O 1.49 0.40 2.12
H 0.37 0.41 3.92
H -0.26 1.51 2.58
C 1.14 1.48 -1.29
C -1.79 0.01 -1.17
H 2.33 0.19 -0.18
C 0.37 -0.48 1.91
H -0.29 -0.49 -2.71
SMILES: N#CC[C@@H]1CCC=C1[C@@H]1CO1

22
C9H11NO
C 2.00 0.84 -0.73
H -2.65 0.75 0.86
C 0.78 0.47 -1.59
C 1.39 1.02 0.64
H 1.01 -0.21 -2.41
N -0.79 -2.79 -2.75
C 0.15 0.53 0.70
C -0.14 -1.65 -0.49
H 0.36 1.38 -2.03
H 0.89 -1.92 -0.24
H 2.75 0.04 -0.71
H -1.27 0.13 -0.90
H 2.50 1.74 -1.08
H -0.23 0.90 2.81
H 1.92 1.46 1.47
H -0.78 -2.01 0.31
H -2.70 1.12 2.65
C -2.17 0.67 1.82
C -0.71 0.55 1.90
C -0.25 -0.12 -0.61
O -1.56 -0.59 2.10
C -0.50 -2.31 -1.74
SMILES: N#CC[C@@H]1CCC=C1[C@H]1CO1

18
C6H12
C 0.75 -0.58 0.69
H -1.04 -1.62 -2.44
H -0.69 1.56 1.77
H -0.42 -0.07 -2.98
C -0.57 0.01 0.29
H -2.04 0.39 -1.13
H 1.01 -1.43 0.05
H 2.00 0.83 -0.38
H -1.53 0.08 2.21
C -0.46 -0.75 -2.13
C -1.30 0.75 1.37
H 0.56 -1.08 -1.93
C -1.08 -0.08 -0.95
C 1.88 0.45 0.63
H 2.83 0.02 0.95
H 1.67 1.31 1.28
H -2.24 1.17 1.01
H 0.67 -0.97 1.70
SMILES: C/C=C(/C)CC

30
C9H18N2O
H -2.73 0.04 -0.96
H -2.70 -0.67 1.46
H 0.90 0.81 3.19
C 0.13 0.69 -3.41
H -1.79 -1.77 0.39
C -0.67 1.06 -2.21
H 0.47 1.40 0.18
C 1.77 -1.68 2.61
H 0.66 -0.25 -3.36
H 2.73 -1.64 3.13
H -2.00 1.26 0.11
H 0.62 1.47 -3.96
C 1.73 0.70 2.49
H -1.90 1.36 -4.03
H -0.73 2.12 -1.96
H 1.75 1.56 1.83
N 1.66 -0.54 1.72
O -0.69 -0.55 1.63
H 0.55 -1.64 0.41
C 0.52 -0.65 0.87
H 0.97 -1.72 3.36
C -1.88 0.25 -0.31
H 1.74 -2.60 2.03
C 0.50 0.38 -0.25
H -1.82 -0.36 -3.43
H 2.66 0.70 3.05
N -0.66 0.15 -1.10
C -1.37 0.62 -3.45
C -1.82 -0.76 0.81
H 1.41 0.28 -0.85
SMILES: CN(C)[C@@H]1CN(C2CC2)CCO1